Interaction energies (computed, isolated molecules, molecules kept rigid in the shapes that they have in contact, zero with the same shapes far apart, ±0.004 eV)

C[P@@H]O and c1cc[nH]c1 (pyrrole), O···H:

distance (Å)	energy (eV)
1.61	-0.093
1.81	-0.243
2.01	-0.275
2.21	-0.258
2.41	-0.224
2.71	-0.171
3.01	-0.126
3.51	-0.077
4.01	-0.047
5.01	-0.020
6.01	-0.011
8.01	-0.004

CC(=O)C(=O)O (pyruvic acid) and CC(N)=O (acetamide), H···O:

distance (Å)	energy (eV)
1.29	-0.145
1.49	-0.508
1.69	-0.583
1.89	-0.544
2.09	-0.465
2.39	-0.343
2.69	-0.243
3.19	-0.136
3.69	-0.079
4.69	-0.031
5.69	-0.015
7.69	-0.005